Calculated positions (Å), relaxed molecules. Atoms in the order of the SMILES, hydrogens last

C1: at (1.800, 2.100, 1.464)
C2: at (1.240, 1.494, 0.586)
C3: at (0.602, 0.752, -0.469)
N4: at (1.333, -0.362, -1.124)
C5: at (0.254, -0.670, -0.242)
O6: at (-0.842, -1.232, -0.922)
C7: at (-2.016, -1.124, -0.276)
F8: at (-2.938, -1.726, -1.000)
F9: at (-2.384, 0.146, -0.092)
F10: at (-1.986, -1.695, 0.933)
H11: at (2.287, 2.644, 2.235)
H12: at (-0.017, 1.310, -1.154)
H13: at (2.221, -0.520, -0.662)
H14: at (0.446, -1.121, 0.721)

Bonds of each atom but hydrogen, with their lengths:
C1: C2 1.205, H11 1.062
C2: C1 1.205, C3 1.439
C3: C2 1.439, N4 1.485, C5 1.481, H12 1.079
N4: C3 1.485, C5 1.427, H13 1.013
C5: C3 1.481, N4 1.427, O6 1.407, H14 1.081
O6: C5 1.407, C7 1.344
C7: O6 1.344, F8 1.318, F9 1.335, F10 1.337
F8: C7 1.318
F9: C7 1.335
F10: C7 1.337

Triple bond: C1#C2

SMILES: C#C[C@H]1N[C@@H]1OC(F)(F)F


O1: at (-2.134, 1.354, 1.116)
C2: at (-1.079, 1.016, 0.680)
O3: at (-0.176, 1.864, 0.150)
C4: at (0.961, 1.163, -0.377)
C5: at (0.960, -0.202, 0.317)
O6: at (1.602, -1.216, -0.393)
C7: at (-0.521, -0.414, 0.648)
N8: at (-1.233, -1.159, -0.432)
O9: at (-0.922, -0.873, -1.588)
O10: at (-2.060, -1.981, -0.106)
H11: at (0.841, 1.051, -1.453)
H12: at (1.844, 1.751, -0.155)
H13: at (1.479, -0.121, 1.272)
H14: at (1.168, -1.297, -1.250)
H15: at (-0.734, -0.939, 1.570)

Bonds of each atom but hydrogen, with their lengths:
O1: C2 1.191
C2: O1 1.191, O3 1.347, C7 1.535
O3: C2 1.347, C4 1.436
C4: O3 1.436, C5 1.531, H11 1.088, H12 1.084
C5: C4 1.531, O6 1.394, C7 1.532, H13 1.090
O6: C5 1.394, H14 0.964
C7: C2 1.535, C5 1.532, N8 1.493, H15 1.082
N8: C7 1.493, O9 1.231, O10 1.211
O9: N8 1.231
O10: N8 1.211

Double bonds: O1=C2, N8=O9

SMILES: O=C1OC[C@H](O)[C@@H]1[N+](=O)[O-]


N1: at (1.594, 6.307, -0.352)
C2: at (1.213, 5.212, -0.383)
C3: at (0.744, 3.859, -0.421)
C4: at (1.110, 2.961, 0.583)
C5: at (0.657, 1.651, 0.554)
C6: at (-0.176, 1.204, -0.484)
C7: at (-0.698, -0.152, -0.593)
C8: at (-0.497, -1.203, 0.226)
O9: at (0.271, -1.118, 1.337)
C10: at (-1.141, -2.539, -0.022)
C11: at (-0.161, -3.704, 0.089)
N12: at (0.293, -3.831, 1.483)
C13: at (-0.532, 2.124, -1.483)
C14: at (-0.085, 3.433, -1.460)
H15: at (1.750, 3.294, 1.388)
H16: at (0.946, 0.970, 1.336)
H17: at (-1.340, -0.340, -1.442)
H18: at (0.405, -2.029, 1.674)
H19: at (-1.602, -2.536, -1.006)
H20: at (-1.941, -2.693, 0.711)
H21: at (0.715, -3.502, -0.528)
H22: at (-0.629, -4.616, -0.287)
H23: at (1.094, -4.443, 1.551)
H24: at (-0.439, -4.236, 2.054)
H25: at (-1.176, 1.799, -2.291)
H26: at (-0.371, 4.126, -2.237)

Bonds of each atom but hydrogen, with their lengths:
N1: C2 1.160
C2: N1 1.160, C3 1.432
C3: C2 1.432, C4 1.396, C14 1.396
C4: C3 1.396, C5 1.386, H15 1.081
C5: C4 1.386, C6 1.404, H16 1.076
C6: C5 1.404, C7 1.457, C13 1.404
C7: C6 1.457, C8 1.348, H17 1.081
C8: C7 1.348, O9 1.353, C10 1.504
O9: C8 1.353, H18 0.981
C10: C8 1.504, C11 1.526, H19 1.087, H20 1.096
C11: C10 1.526, N12 1.472, H21 1.090, H22 1.092
N12: C11 1.472, H23 1.010, H24 1.013
C13: C6 1.404, C14 1.383, H25 1.083
C14: C3 1.396, C13 1.383, H26 1.080

Double bond: C7=C8
Triple bond: N1#C2
Aromatic bonds: C3:C4, C3:C14, C4:C5, C5:C6, C6:C13, C13:C14

SMILES: N#Cc1ccc(/C=C(\O)CCN)cc1


O1: at (-0.471, 1.708, -4.382)
C2: at (-1.160, 0.845, -3.895)
O3: at (-2.178, 0.257, -4.556)
C4: at (-1.002, 0.318, -2.540)
C5: at (-1.739, -0.646, -1.900)
C6: at (-1.287, -0.881, -0.584)
C7: at (-0.213, -0.090, -0.241)
C8: at (0.506, -0.059, 1.037)
C9: at (0.584, -1.211, 1.825)
C10: at (1.246, -1.197, 3.045)
C11: at (1.836, -0.018, 3.464)
F12: at (2.480, 0.001, 4.641)
C13: at (1.787, 1.139, 2.710)
C14: at (1.116, 1.112, 1.495)
S15: at (0.248, 0.934, -1.541)
H16: at (-2.200, 0.672, -5.427)
H17: at (-2.574, -1.148, -2.366)
H18: at (-1.746, -1.579, 0.099)
H19: at (0.142, -2.132, 1.472)
H20: at (1.318, -2.081, 3.661)
H21: at (2.258, 2.039, 3.075)
H22: at (1.051, 2.016, 0.905)

Bonds of each atom but hydrogen, with their lengths:
O1: C2 1.207
C2: O1 1.207, O3 1.349, C4 1.462
O3: C2 1.349, H16 0.965
C4: C2 1.462, C5 1.372, S15 1.715
C5: C4 1.372, C6 1.411, H17 1.080
C6: C5 1.411, C7 1.377, H18 1.079
C7: C6 1.377, C8 1.467, S15 1.718
C8: C7 1.467, C9 1.398, C14 1.398
C9: C8 1.398, C10 1.388, H19 1.081
C10: C9 1.388, C11 1.383, H20 1.080
C11: C10 1.383, F12 1.342, C13 1.382
F12: C11 1.342
C13: C11 1.382, C14 1.388, H21 1.079
C14: C8 1.398, C13 1.388, H22 1.081
S15: C4 1.715, C7 1.718

Double bond: O1=C2
Aromatic bonds: C4:C5, C4:S15, C5:C6, C6:C7, C7:S15, C8:C9, C8:C14, C9:C10, C10:C11, C11:C13, C13:C14

SMILES: O=C(O)c1ccc(-c2ccc(F)cc2)s1